**Vibrations of NCc1cccc(CO)c1, C8H11NO, computed (gas phase, harmonic)**

Frequencies (harmonic, cm-1): 26, 42, 130, 167, 212, 268, 291, 301, 384, 430, 450, 510, 569, 641, 715, 754, 801, 851, 905, 928, 934, 987, 998, 1008, 1019, 1067, 1072, 1117, 1175, 1184, 1186, 1206, 1276, 1292, 1333, 1344, 1370, 1420, 1431, 1481, 1515, 1515, 1526, 1640, 1654, 1662, 2995, 3028, 3054, 3094, 3170, 3183, 3185, 3201, 3504, 3594, 3835
Zero-point energy: 4.874 eV
Entropy at 298.15 K (vibrations below 60 cm^-1 counted as 60): 409.6 J/(mol K)
Rotational constants (GHz): 2.305, 0.841, 0.648